## Computed conformers (isolated molecules, atoms numbered as in the SMILES, hydrogens last, ±0.1 kcal/mol)

### NC[C@@H]1CC[C@H](OC[C@@H]2[C@@H](N)[C@@H]2/C=C/C=O)c2nncnc2C1

| conformer | shape | energy above the lowest (kcal/mol) |
| --- | --- | --- |
| 1 | H24-N1-C2-C3 -76°; N1-C2-C3-C4 62°; C5-C6-O7-C8 153°; C6-O7-C8-C9 -80°; O7-C8-C9-C10 167° | 0.00 |
| 2 | H24-N1-C2-C3 54°; N1-C2-C3-C4 55°; C5-C6-O7-C8 148°; C6-O7-C8-C9 64°; O7-C8-C9-C10 136° | 0.00 |
| 3 | H24-N1-C2-C3 -174°; N1-C2-C3-C4 -180°; C5-C6-O7-C8 161°; C6-O7-C8-C9 -176°; O7-C8-C9-C10 142° | 0.82 |
| 4 | H24-N1-C2-C3 -73°; N1-C2-C3-C4 65°; C5-C6-O7-C8 84°; C6-O7-C8-C9 -171°; O7-C8-C9-C10 150° | 1.80 |
| 5 | H24-N1-C2-C3 -55°; N1-C2-C3-C4 -60°; C5-C6-O7-C8 175°; C6-O7-C8-C9 -66°; O7-C8-C9-C10 -176° | 2.57 |

### NC[C@@H]1CC[C@H](OC[C@@H]2[C@@H](N)[C@@H]2/C=C\C=O)c2nncnc2C1

| conformer | shape | energy above the lowest (kcal/mol) |
| --- | --- | --- |
| 1 | H24-N1-C2-C3 75°; N1-C2-C3-C4 -170°; C5-C6-O7-C8 164°; C6-O7-C8-C9 169°; O7-C8-C9-C10 -77° | 0.00 |
| 2 | H24-N1-C2-C3 171°; N1-C2-C3-C4 -58°; C5-C6-O7-C8 170°; C6-O7-C8-C9 -52°; O7-C8-C9-C10 174° | 1.46 |
| 3 | H24-N1-C2-C3 -87°; N1-C2-C3-C4 -177°; C5-C6-O7-C8 162°; C6-O7-C8-C9 165°; O7-C8-C9-C10 -75° | 2.69 |
| 4 | H24-N1-C2-C3 157°; N1-C2-C3-C4 -177°; C5-C6-O7-C8 161°; C6-O7-C8-C9 166°; O7-C8-C9-C10 -77° | 2.70 |
| 5 | H24-N1-C2-C3 68°; N1-C2-C3-C4 -180°; C5-C6-O7-C8 160°; C6-O7-C8-C9 179°; O7-C8-C9-C10 145° | 2.73 |

### NC[C@@H]1CC[C@@H](Oc2cccc(NN)c2)[C@H]2CCNC[C@@H]12

| conformer | shape | energy above the lowest (kcal/mol) |
| --- | --- | --- |
| 1 | H22-N1-C2-C3 60°; N1-C2-C3-C4 -60°; C5-C6-O7-C8 -163°; C6-O7-C8-C9 8°; C11-C12-N13-N14 -158°; C2 on C3 equatorial; O7 on C6 equatorial; C17 on C16 axial; C20 on C21 equatorial; C6 on C16 equatorial; C3 on C21 axial | 0.00 |
| 2 | H22-N1-C2-C3 -68°; N1-C2-C3-C4 -61°; C5-C6-O7-C8 -163°; C6-O7-C8-C9 -174°; C11-C12-N13-N14 154°; C2 on C3 equatorial; O7 on C6 equatorial; C17 on C16 axial; C20 on C21 equatorial; C6 on C16 equatorial; C3 on C21 axial | 0.53 |
| 3 | H22-N1-C2-C3 -70°; N1-C2-C3-C4 70°; C5-C6-O7-C8 -164°; C6-O7-C8-C9 11°; C11-C12-N13-N14 24°; C2 on C3 equatorial; O7 on C6 equatorial; C17 on C16 axial; C20 on C21 equatorial; C6 on C16 equatorial; C3 on C21 axial | 1.02 |
| 4 | H22-N1-C2-C3 -167°; N1-C2-C3-C4 68°; C5-C6-O7-C8 -168°; C6-O7-C8-C9 -164°; C11-C12-N13-N14 24°; C2 on C3 equatorial; O7 on C6 equatorial; C17 on C16 axial; C20 on C21 equatorial; C6 on C16 equatorial; C3 on C21 axial | 1.74 |
| 5 | H22-N1-C2-C3 -42°; N1-C2-C3-C4 -139°; C5-C6-O7-C8 -167°; C6-O7-C8-C9 13°; C11-C12-N13-N14 23°; C2 on C3 equatorial; O7 on C6 equatorial; C17 on C16 axial; C20 on C21 equatorial; C6 on C16 equatorial; C3 on C21 axial | 2.28 |